Conformers, calculated (isolated molecules, atoms numbered as in the SMILES, hydrogens last, ±0.004 eV)

**C=CC/C(CC1CCC1)=N\O**

conformer	shape	ΔE (eV)
1	C1-C2-C3-C4 -122°; C2-C3-C4-C5 102°; C3-C4-C5-C6 -64°; C4-C5-C6-C7 -170°; C4-N10-O11-H26 -178°	0.000
2	C1-C2-C3-C4 -115°; C2-C3-C4-C5 96°; C3-C4-C5-C6 74°; C4-C5-C6-C7 173°; C4-N10-O11-H26 -179°	0.016
3	C1-C2-C3-C4 121°; C2-C3-C4-C5 -102°; C3-C4-C5-C6 61°; C4-C5-C6-C7 70°; C4-N10-O11-H26 177°	0.027
4	C1-C2-C3-C4 -115°; C2-C3-C4-C5 94°; C3-C4-C5-C6 77°; C4-C5-C6-C7 -73°; C4-N10-O11-H26 -179°	0.036
5	C1-C2-C3-C4 -118°; C2-C3-C4-C5 57°; C3-C4-C5-C6 62°; C4-C5-C6-C7 70°; C4-N10-O11-H26 179°	0.064

**CP(C)CC[C@@H](F)Cl**

conformer	shape	ΔE (eV)
1	C1-P2-C4-C5 176°; P2-C4-C5-C6 176°; C4-C5-C6-F7 62°	0.000
2	C1-P2-C4-C5 -178°; P2-C4-C5-C6 -66°; C4-C5-C6-F7 176°	0.002
3	C1-P2-C4-C5 178°; P2-C4-C5-C6 -177°; C4-C5-C6-F7 176°	0.003
4	C1-P2-C4-C5 79°; P2-C4-C5-C6 69°; C4-C5-C6-F7 63°	0.005
5	C1-P2-C4-C5 -49°; P2-C4-C5-C6 -179°; C4-C5-C6-F7 62°	0.034

**COc1cccc(NC(=O)[C@@H](C(C)=O)P(C)C)c1**

conformer	shape	ΔE (eV)
1	C1-O2-C3-C4 180°; C6-C7-N8-C9 180°; C7-N8-C9-O10 1°; N8-C9-C11-C12 -35°; C9-C11-C12-C13 -133°; hydrogen bond N8-H···O14 1.92 Å	0.000
2	C1-O2-C3-C4 1°; C6-C7-N8-C9 3°; C7-N8-C9-O10 0°; N8-C9-C11-C12 -45°; C9-C11-C12-C13 -128°; hydrogen bond N8-H···O14 1.99 Å	0.029
3	C1-O2-C3-C4 -179°; C6-C7-N8-C9 -179°; C7-N8-C9-O10 -1°; N8-C9-C11-C12 72°; C9-C11-C12-C13 63°	0.127
4	C1-O2-C3-C4 1°; C6-C7-N8-C9 178°; C7-N8-C9-O10 -1°; N8-C9-C11-C12 59°; C9-C11-C12-C13 79°	0.154
5	C1-O2-C3-C4 180°; C6-C7-N8-C9 0°; C7-N8-C9-O10 -1°; N8-C9-C11-C12 59°; C9-C11-C12-C13 77°	0.160

**NC/C=C/Oc1ccccc1**

conformer	shape	ΔE (eV)
1	H12-N1-C2-C3 -65°; N1-C2-C3-C4 124°; C3-C4-O5-C6 151°; C4-O5-C6-C7 -25°	0.000
2	H12-N1-C2-C3 63°; N1-C2-C3-C4 113°; C3-C4-O5-C6 -152°; C4-O5-C6-C7 27°	0.000
3	H12-N1-C2-C3 -173°; N1-C2-C3-C4 13°; C3-C4-O5-C6 151°; C4-O5-C6-C7 158°	0.022
4	H12-N1-C2-C3 -65°; N1-C2-C3-C4 121°; C3-C4-O5-C6 -1°; C4-O5-C6-C7 93°	0.027
5	H12-N1-C2-C3 65°; N1-C2-C3-C4 116°; C3-C4-O5-C6 -2°; C4-O5-C6-C7 102°	0.027